Heats of reaction (computed, gas phase, 298.15 K, ±0.5 kcal/mol)

reaction: ΔH (kcal/mol)
C[N+]([O-])=CC=O + C = C=[N+](C)[O-] + CC=O: 6.4
C[N+]([O-])=CC=O + ClCl = O=CC=[N+]([O-])CCl + Cl: -22.9
C[N+]([O-])=CC=O + NO = C[N+]([O-])=CC=NO + O: -15.5
C[N+]([O-])=CC=O + O = C[N+]([O-])=CC(O)O: -6.3